# Bond dissociation enthalpies of OOCC1CCC1 (computed, gas phase, 298.15 K, some bonds left out, ±1.8 kJ/mol)

bond: radicals formed | bond dissociation enthalpy (kJ/mol)
O-O: [OH] + [O]CC1CCC1 | 181
C-O: [O]O + [CH2]C1CCC1 | 289
O-H: [O]OCC1CCC1 + [H] | 355
C-H: OOC[C]1CCC1 + [H] | 413
C-H: OOCC1C[CH]C1 + [H] | 418
C-H: OOCC1[CH]CC1 + [H] | 420